Calculated heats of reaction (gas phase, 298.15 K, machine-learned potential, ±0.8 kcal/mol)

reaction: type | ΔH (kcal/mol) | Gibbs energy of reaction (kcal/mol)
CC(=O)N1CCN(CO)CC1 + chlorine (ClCl) -> O=C(CCl)N1CCN(CO)CC1 + hydrogen chloride (Cl): chlorination of a saturated carbon | -25.0 | -24.2
CC(C)(C)C(O)C(=O)OCC(F)(F)F + chlorine (ClCl) -> CC(C)(CCl)C(O)C(=O)OCC(F)(F)F + hydrogen chloride (Cl): chlorination of a saturated carbon | -27.8 | -27.1
O=C(CC(F)(F)F)OCc1ccccc1 + chlorine (ClCl) -> O=C(CC(F)(F)F)OCc1cccc(Cl)c1 + hydrogen chloride (Cl): chlorination of the aromatic ring | -29.2 | -28.4